## Calculated enthalpies of homolysis of CC(=O)C(N)=O (isolated molecules, 298.15 K, machine-learned potential, ±0.018 eV)

bond: radicals formed | enthalpy of homolysis (eV)
N-H: CC(=O)C([NH])=O + [H] (hydrogen atom) | 5.078
C-N: CC(=O)[C]=O + [NH2] (amino radical) | 4.400
C-H: [CH2]C(=O)C(N)=O + [H] (hydrogen atom) | 4.117
C-C: [CH3] (methyl radical) + NC(=O)[C]=O | 3.899
C-C: C[C]=O (acetyl radical) + N[C]=O | 3.456